**Electron affinities of radicals, calculated (gas phase, 298.15 K, ±2 kJ/mol)**

radical             anion                electron affinity (kJ/mol)
N#C[CH]CC(N)C(N)=O  N#C[CH-]CC(N)C(N)=O  171
N#CCC[C](N)C(N)=O   N#CCC[C-](N)C(N)=O   134
N#CCCC([NH])C(N)=O  N#CCCC([NH-])C(N)=O  199
N#CCCC(N)C([NH])=O  N#CCCC(N)C([NH-])=O  321
[CH2]C(=O)NC(C)CO   [CH2-]C(=O)NC(C)CO   194
CC(=O)[N]C(C)CO     CC(=O)[N-]C(C)CO     296
CC(=O)NC(C)C[O]     CC(=O)NC(C)C[O-]     244
CC(C)(C)CCCC[O]     CC(C)(C)CCCC[O-]     182